Computed geometry (gas phase, Å, at the energy minimum)

C=CC[C@]1(C#N)CC[C@H](O)N[C@H]1C(F)F, C10H14F2N2O

29
C=CC[C@]1(C#N)CC[C@H](O)N[C@H]1C(F)F C10H14F2N2O
C 0.11 1.79 -0.20
F 1.97 1.05 -2.19
H 0.47 -1.52 -0.86
C 0.47 -0.47 -1.17
C -2.22 0.01 -0.22
H -1.74 -2.46 -2.20
C 1.75 -0.26 -1.94
H -2.42 1.07 -0.40
H 1.72 -0.79 -2.89
C 1.19 0.89 2.43
H -0.65 0.66 -2.46
H 1.30 -0.79 3.70
N -0.08 2.90 -0.43
H -1.26 0.42 1.66
C 0.27 0.36 0.13
C -1.05 -0.14 0.74
H -3.12 -0.44 0.20
C 1.16 0.28 3.62
O -1.98 -2.04 -1.36
F 2.83 -0.72 -1.24
N -0.63 -0.30 -2.12
H 1.57 -0.88 1.30
H -0.91 -1.18 1.02
C 1.43 0.19 1.13
H 1.05 1.96 2.39
C -1.93 -0.65 -1.56
H 1.00 0.83 4.53
H -2.67 -0.34 -2.30
H 2.35 0.57 0.68

Rotational constants (GHz): 0.666, 0.556, 0.428

C=CC[C@]1(C#N)CC[C@H](O)N[C@@H]1C(F)F, C10H14F2N2O

29
C=CC[C@]1(C#N)CC[C@H](O)N[C@@H]1C(F)F C10H14F2N2O
C 0.52 -1.64 -1.73
C 1.44 -1.18 1.84
H -0.37 1.67 -1.50
C -1.92 1.62 0.58
H 0.47 -3.53 -2.08
C -2.14 2.67 1.37
C -0.99 0.50 0.94
H -1.37 -0.66 -1.66
H -1.66 2.75 2.34
C 1.22 -0.72 0.41
H -0.41 -0.27 -3.09
H -0.82 0.50 2.01
H -0.19 -2.15 0.09
C 0.37 0.57 0.21
H -2.42 1.57 -0.38
C -0.36 -0.44 -2.01
H -2.81 3.46 1.08
F 1.79 -0.14 2.64
H 2.21 -1.94 1.90
H 1.52 -1.47 -2.15
C 1.11 1.74 0.72
H 2.22 -0.51 0.01
H -1.46 -0.46 0.69
C 0.23 0.78 -1.31
O -0.08 -2.77 -2.30
N 1.69 2.68 1.06
H 1.22 0.98 -1.72
N 0.70 -1.88 -0.30
F 0.30 -1.70 2.36

Rotational constants (GHz): 0.718, 0.528, 0.408